Computed forces (eV/Å, ±0.009) and positions (Å), distorted molecules. Atoms in the order of the SMILES, hydrogens last

# NC(=O)C(=O)/C=C/[C@H](O)[N+](=O)[O-]

Energy above the relaxed shape: 0.44 eV

{"atoms": ["N", "C", "O", "C", "O", "C", "C", "C", "O", "N", "O", "O", "H", "H", "H", "H", "H", "H"],
 "forces": [[1.01, 1.81, 0.38], [-0.23, -2.26, 2.03], [-1.0, 0.3, -3.18], [0.42, 1.52, 0.33], [0.1, -0.31, 0.41], [-0.66, -0.31, -3.39], [0.09, -0.34, 3.44], [1.21, 1.69, 0.34], [-2.05, 0.26, -1.52], [0.07, -0.24, -1.2], [-0.33, 0.07, 0.48], [0.08, -0.05, 0.52], [0.16, 0.0, 0.34], [-0.15, -0.45, 0.27], [0.35, 0.2, 1.25], [-0.18, -0.31, -0.89], [0.27, -1.03, 0.35], [0.85, -0.53, 0.02]],
 "positions": [[1.99, 3.32, 0.04], [1.31, 2.39, -0.58], [0.9, 2.4, -1.69], [1.03, 1.14, 0.33], [1.4, 1.19, 1.48], [0.27, 0.07, -0.27], [-0.07, -1.03, 0.36], [-0.86, -2.2, -0.15], [-1.18, -2.01, -1.44], [-2.06, -2.37, 0.77], [-1.84, -2.94, 1.81], [-3.11, -1.93, 0.33], [2.2, 3.19, 1.0], [2.22, 4.19, -0.44], [0.02, 0.14, -1.36], [0.19, -1.05, 1.45], [-0.27, -3.07, -0.08], [-2.0, -1.46, -1.48]]}

# CS/N=C\C=C/N

Energy above the relaxed shape: 4.69 eV

{"atoms": ["C", "S", "N", "C", "C", "C", "N", "H", "H", "H", "H", "H", "H", "H", "H"],
 "forces": [[5.81, 2.02, -2.97], [-0.03, 0.64, 0.12], [0.46, 1.34, 0.34], [0.35, -6.41, -3.0], [-5.51, -5.27, 2.31], [3.87, 10.34, 4.09], [-2.2, -14.04, 4.67], [-3.33, 0.56, 0.48], [-1.57, -1.44, 1.11], [-0.4, -0.73, 1.02], [-0.87, 1.29, 0.34], [2.52, 1.87, -1.87], [1.59, -1.89, -3.74], [-0.41, -0.75, -4.65], [-0.29, 12.47, 1.73]],
 "positions": [[-1.83, -3.13, -0.33], [-1.45, -1.48, 0.4], [-0.25, -0.91, -0.66], [0.4, 0.26, -0.45], [0.3, 1.05, 0.66], [0.91, 2.14, 0.75], [1.95, 2.85, -0.19], [-0.72, -3.65, -0.36], [-2.63, -3.46, 0.23], [-2.02, -2.86, -1.4], [1.32, 0.12, -1.09], [-0.54, 0.58, 1.45], [0.56, 2.83, 1.89], [1.74, 2.41, -0.98], [1.94, 3.68, 0.0]]}

# O=C1[C@H](Br)CC[C@H]1Br

Energy above the relaxed shape: 0.31 eV

{"atoms": ["O", "C", "C", "Br", "C", "C", "C", "Br", "H", "H", "H", "H", "H", "H"],
 "forces": [[0.55, -1.9, -1.37], [0.37, 2.0, 1.12], [1.74, 0.35, 0.06], [-0.15, 0.23, -0.47], [1.17, -1.03, 2.12], [-0.24, -1.05, 1.81], [-0.12, -0.3, 1.75], [-0.24, 0.66, -0.81], [-1.7, -0.19, 0.12], [0.0, 0.86, -0.44], [-0.68, 0.22, -1.33], [0.75, -0.13, -1.63], [-0.83, 0.46, -0.58], [-0.62, -0.17, -0.34]],
 "positions": [[-0.95, 1.85, 1.49], [-0.53, 0.95, 0.77], [-1.05, -0.48, 0.64], [-0.5, -1.42, 2.29], [-0.34, -1.03, -0.6], [1.04, -0.32, -0.56], [0.72, 1.1, -0.17], [0.14, 2.1, -1.67], [-2.09, -0.5, 0.61], [-0.28, -2.14, -0.52], [-0.9, -0.71, -1.43], [1.57, -0.38, -1.45], [1.7, -0.79, 0.23], [1.55, 1.63, 0.33]]}

# COC(=O)CCOS(C)(=O)=O

Energy above the relaxed shape: 1.85 eV

{"atoms": ["C", "O", "C", "O", "C", "C", "O", "S", "C", "O", "O", "H", "H", "H", "H", "H", "H", "H", "H", "H", "H"],
 "forces": [[-2.26, -0.89, -4.36], [1.18, -0.17, 0.41], [1.92, 4.95, -2.71], [-2.46, -2.81, 3.25], [3.06, -3.79, 1.76], [1.77, 4.15, 0.17], [1.83, -0.01, -1.72], [-0.72, -2.56, 4.24], [-2.33, 4.37, -3.01], [0.3, 0.41, 0.0], [-1.07, -0.62, -2.42], [2.44, -0.34, 0.13], [0.56, -0.2, 1.33], [-1.32, 0.82, 2.08], [0.35, 0.63, -1.18], [-3.85, 1.06, -1.48], [-1.03, -1.55, 1.65], [-1.27, -1.44, -0.8], [0.51, 0.51, 1.18], [1.87, -2.03, 1.63], [0.5, -0.48, -0.15]],
 "positions": [[-0.86, 2.87, 1.82], [-1.46, 1.55, 1.55], [-0.97, 0.88, 0.49], [-0.19, 1.47, -0.36], [-1.67, -0.38, 0.31], [-0.93, -1.36, -0.63], [0.25, -1.65, 0.15], [1.55, -2.03, -0.81], [2.31, -0.6, -1.17], [2.37, -2.77, 0.09], [1.09, -2.67, -1.95], [0.15, 2.82, 1.93], [-1.14, 3.45, 0.89], [-1.32, 3.22, 2.66], [-1.81, -0.88, 1.32], [-2.6, -0.26, -0.03], [-0.59, -0.75, -1.58], [-1.4, -2.26, -0.78], [2.61, -0.09, -0.3], [1.52, 0.16, -1.75], [3.1, -0.73, -1.88]]}

# C=CCC(=O)CO

Energy above the relaxed shape: 2.63 eV

{"atoms": ["C", "C", "C", "C", "O", "C", "O", "H", "H", "H", "H", "H", "H", "H", "H"],
 "forces": [[3.94, 7.7, -5.89], [-1.69, -5.2, 4.29], [-6.2, 1.78, -0.84], [0.68, -0.11, 3.5], [4.13, -0.53, -2.19], [-6.64, 0.46, 0.51], [3.17, -1.2, 1.6], [2.25, -5.06, 1.85], [-2.56, 0.86, 0.57], [0.38, -0.73, -0.02], [1.12, 0.35, 0.16], [1.61, 0.33, -0.77], [0.73, -1.96, -1.0], [1.73, 2.4, -1.32], [-2.66, 0.91, -0.46]],
 "positions": [[-0.22, -1.47, 2.14], [0.69, -0.61, 1.3], [0.5, 0.65, 0.69], [0.45, 0.57, -0.85], [1.46, 0.4, -1.42], [-0.74, 0.59, -1.6], [-0.59, 0.59, -3.0], [0.19, -2.29, 2.42], [-1.15, -1.19, 2.43], [1.68, -0.99, 1.18], [1.02, 1.51, 1.03], [-0.61, 0.86, 1.03], [-1.3, 1.57, -1.22], [-1.45, -0.36, -1.14], [0.42, 0.3, -3.03]]}

# C1COC([C@H]2CO2)=N1

Energy above the relaxed shape: 0.34 eV

{"atoms": ["C", "C", "O", "C", "C", "C", "O", "N", "H", "H", "H", "H", "H", "H", "H"],
 "forces": [[-0.92, 1.67, 0.88], [1.74, -2.0, 0.96], [0.63, 0.03, -0.11], [3.06, 1.17, -1.98], [-1.85, 0.63, -0.92], [-1.3, 0.02, -1.58], [0.23, 0.07, 0.46], [-1.59, -1.48, 1.7], [0.0, 0.05, -0.04], [0.01, -1.05, -0.57], [-1.1, 1.7, 0.33], [-0.75, -0.26, -1.14], [0.54, -0.33, 1.23], [0.41, -0.09, -0.11], [0.89, -0.11, 0.89]],
 "positions": [[-1.93, -0.64, 0.56], [-1.81, 0.32, -0.65], [-0.37, 0.41, -0.79], [0.12, -0.05, 0.39], [1.62, 0.07, 0.58], [2.53, 0.17, -0.54], [2.17, 1.33, 0.19], [-0.63, -0.58, 1.21], [-2.69, -0.29, 1.26], [-2.21, -1.64, 0.34], [-2.12, 1.29, -0.46], [-2.16, -0.1, -1.55], [1.94, -0.34, 1.49], [3.53, -0.17, -0.43], [2.03, 0.15, -1.55]]}